# Computed vibrations (isolated molecules, harmonic)

## OCC/C=C(\C1CC1)C(F)(F)F, C8H11F3O

Vibrational wavenumbers, cm⁻¹: 39, 57, 75, 106, 147, 172, 178, 259, 296, 314, 341, 362, 385, 412, 499, 540, 581, 654, 697, 747, 807, 836, 863, 890, 906, 944, 946, 1022, 1038, 1066, 1087, 1103, 1128, 1136, 1150, 1173, 1203, 1213, 1222, 1233, 1241, 1335, 1348, 1372, 1392, 1423, 1445, 1483, 1487, 1516, 1523, 1723, 3016, 3041, 3114, 3133, 3150, 3154, 3160, 3162, 3240, 3254, 3821
Zero-point energy: 114.9 kcal/mol
Entropy at 298.15 K (vibrations below 60 cm^-1 counted as 60): 458.4 J/(mol K)
Rotational constants (GHz): 1.254, 0.657, 0.527

## OCC/C=C(/C1CCC1)C1CC1, C11H18O

Vibrational wavenumbers, cm⁻¹: 52, 58, 70, 98, 130, 142, 158, 216, 243, 298, 331, 343, 400, 427, 480, 524, 616, 686, 716, 795, 797, 820, 842, 854, 890, 912, 922, 938, 939, 957, 966, 1015, 1019, 1055, 1062, 1089, 1094, 1114, 1131, 1134, 1145, 1188, 1199, 1208, 1217, 1230, 1246, 1251, 1260, 1263, 1274, 1286, 1333, 1366, 1373, 1384, 1428, 1436, 1479, 1483, 1485, 1491, 1517, 1519, 1520, 1710, 3003, 3029, 3031, 3055, 3061, 3068, 3104, 3115, 3117, 3120, 3131, 3133, 3134, 3141, 3148, 3229, 3243, 3800
Zero-point energy: 169.1 kcal/mol
Entropy at 298.15 K (vibrations below 60 cm^-1 counted as 60): 469.4 J/(mol K)
Rotational constants (GHz): 1.318, 0.590, 0.462

## OCC/C=C(/CF)C1CC1, C8H13FO

Vibrational wavenumbers, cm⁻¹: 36, 51, 69, 97, 146, 202, 217, 261, 340, 349, 389, 418, 511, 537, 673, 724, 805, 827, 862, 891, 932, 940, 946, 1002, 1030, 1059, 1065, 1085, 1091, 1107, 1130, 1132, 1193, 1207, 1217, 1232, 1266, 1274, 1339, 1366, 1384, 1410, 1428, 1441, 1474, 1482, 1512, 1516, 1520, 1712, 3006, 3042, 3060, 3107, 3115, 3120, 3135, 3144, 3148, 3157, 3231, 3244, 3803
Zero-point energy: 124.7 kcal/mol
Entropy at 298.15 K (vibrations below 60 cm^-1 counted as 60): 436.1 J/(mol K)
Rotational constants (GHz): 1.566, 0.912, 0.709

## OCC/C=C(\CF)C1CC1, C8H13FO

Vibrational wavenumbers, cm⁻¹: 40, 58, 80, 101, 145, 168, 230, 269, 313, 382, 443, 466, 500, 535, 668, 728, 794, 836, 861, 885, 923, 936, 951, 1004, 1013, 1051, 1063, 1081, 1085, 1095, 1141, 1143, 1191, 1204, 1208, 1232, 1261, 1282, 1344, 1368, 1382, 1405, 1421, 1436, 1472, 1491, 1516, 1517, 1520, 1718, 3008, 3050, 3072, 3101, 3107, 3143, 3148, 3152, 3154, 3158, 3232, 3246, 3802
Zero-point energy: 124.8 kcal/mol
Entropy at 298.15 K (vibrations below 60 cm^-1 counted as 60): 433.9 J/(mol K)
Rotational constants (GHz): 2.018, 0.826, 0.662

## OCC/C=C(/Cc1ccccc1)C1CC1, C14H18O

Vibrational wavenumbers, cm⁻¹: 23, 28, 43, 59, 74, 93, 158, 194, 224, 252, 276, 315, 340, 382, 398, 411, 465, 500, 524, 583, 630, 650, 709, 728, 767, 805, 817, 829, 847, 860, 895, 906, 926, 937, 953, 972, 988, 1005, 1019, 1033, 1050, 1061, 1086, 1089, 1097, 1110, 1125, 1128, 1171, 1177, 1199, 1200, 1208, 1221, 1226, 1231, 1263, 1312, 1338, 1344, 1368, 1371, 1379, 1430, 1436, 1473, 1478, 1480, 1489, 1516, 1522, 1532, 1632, 1652, 1704, 3003, 3028, 3034, 3074, 3104, 3108, 3129, 3133, 3144, 3155, 3170, 3172, 3185, 3194, 3206, 3232, 3249, 3800
Zero-point energy: 179.9 kcal/mol
Entropy at 298.15 K (vibrations below 60 cm^-1 counted as 60): 511.8 J/(mol K)
Rotational constants (GHz): 1.254, 0.304, 0.289

## OCC/C=C(\c1ccccc1)C1CC1, C13H16O

Vibrational wavenumbers, cm⁻¹: 27, 44, 53, 76, 90, 128, 149, 196, 245, 260, 290, 344, 362, 409, 448, 513, 543, 576, 619, 658, 714, 723, 776, 793, 833, 841, 865, 877, 897, 929, 937, 952, 991, 997, 1007, 1017, 1042, 1048, 1052, 1079, 1093, 1100, 1109, 1131, 1150, 1172, 1191, 1197, 1201, 1221, 1260, 1276, 1307, 1344, 1351, 1375, 1388, 1418, 1429, 1470, 1475, 1487, 1514, 1521, 1531, 1622, 1648, 1712, 3013, 3033, 3073, 3094, 3142, 3144, 3148, 3153, 3174, 3176, 3188, 3195, 3207, 3232, 3245, 3818
Zero-point energy: 161.7 kcal/mol
Entropy at 298.15 K (vibrations below 60 cm^-1 counted as 60): 491.1 J/(mol K)
Rotational constants (GHz): 0.723, 0.618, 0.406